## Calculated deprotonation enthalpies (gas phase, 298.15 K, from a machine-learned potential, ±1.9 kJ/mol)

### CC(C)(CN)C(F)(F)F

| ion formed | atom | deprotonation enthalpy (kJ/mol) |
| --- | --- | --- |
| CC(C)(C[NH-])C(F)(F)F | N | 1614.6 |

### CC(C)(CN)C(N)=O

| ion formed | atom | deprotonation enthalpy (kJ/mol) |
| --- | --- | --- |
| CC(C)(CN)C([NH-])=O | N | 1490.3 |

### CC(C)(CN)CC#N

| ion formed | atom | deprotonation enthalpy (kJ/mol) |
| --- | --- | --- |
| CC(C)([CH-]C#N)CN | C | 1548.2 |
| CC(C)(C[NH-])CC#N | N | 1600.1 |

### CC(C)(CN)CC(=O)O

| ion formed | atom | deprotonation enthalpy (kJ/mol) |
| --- | --- | --- |
| CC(C)(CN)CC(=O)[O-] | O | 1426.5 |
| CC(C)([CH-]C(=O)O)CN | C | 1529.0 |

### CC(C)(CN)CC1CC1

| ion formed | atom | deprotonation enthalpy (kJ/mol) |
| --- | --- | --- |
| CC(C)(C[NH-])CC1CC1 | N | 1637.1 |

### CC(C)(CN)CC=O

| ion formed | atom | deprotonation enthalpy (kJ/mol) |
| --- | --- | --- |
| CC(C)([CH-]C=O)CN | C | 1501.5 |

### CC(C)(CN)CCN

| ion formed | atom | deprotonation enthalpy (kJ/mol) |
| --- | --- | --- |
| CC(C)(C[NH-])CCN | N | 1619.6 |
| CC(C)(CN)CC[NH-] | N | 1619.9 |

### CC(C)(CN)CCO

| ion formed | atom | deprotonation enthalpy (kJ/mol) |
| --- | --- | --- |
| CC(C)(CN)CC[O-] | O | 1548.1 |

### CC(C)(CN)CCl

| ion formed | atom | deprotonation enthalpy (kJ/mol) |
| --- | --- | --- |
| CC(C)(C[NH-])CCl | N | 1620.9 |

### CC(C)(CN)CS

| ion formed | atom | deprotonation enthalpy (kJ/mol) |
| --- | --- | --- |
| CC(C)(CN)C[S-] | S | 1463.2 |

### CC(C)(CO)C(F)(F)F

| ion formed | atom | deprotonation enthalpy (kJ/mol) |
| --- | --- | --- |
| CC(C)(C[O-])C(F)(F)F | O | 1529.1 |

### CC(C)(CO)CC(=O)O

| ion formed | atom | deprotonation enthalpy (kJ/mol) |
| --- | --- | --- |
| CC(C)(CO)CC(=O)[O-] | O | 1400.4 |
| CC(C)([CH-]C(=O)O)CO | C | 1498.5 |